## Torsional profiles, calculated (isolated molecules, the rest relaxed at each angle, atoms numbered as in the SMILES, hydrogens last, machine-learned potential, ±0.004 eV)

### C=C(C)[C@@H]1CCC1=O

{"c1_c2_c4_c5_angle_degrees": -165, "relative_energy_ev": 0.080}
{"c1_c2_c4_c5_angle_degrees": -150, "relative_energy_ev": 0.047}
{"c1_c2_c4_c5_angle_degrees": -135, "relative_energy_ev": 0.029}
{"c1_c2_c4_c5_angle_degrees": -120, "relative_energy_ev": 0.025}
{"c1_c2_c4_c5_angle_degrees": -105, "relative_energy_ev": 0.040}
{"c1_c2_c4_c5_angle_degrees": -90, "relative_energy_ev": 0.074}
{"c1_c2_c4_c5_angle_degrees": -75, "relative_energy_ev": 0.114}
{"c1_c2_c4_c5_angle_degrees": -60, "relative_energy_ev": 0.125}
{"c1_c2_c4_c5_angle_degrees": -45, "relative_energy_ev": 0.084}
{"c1_c2_c4_c5_angle_degrees": -30, "relative_energy_ev": 0.032}
{"c1_c2_c4_c5_angle_degrees": -15, "relative_energy_ev": 0.000}
{"c1_c2_c4_c5_angle_degrees": 0, "relative_energy_ev": 0.003}
{"c1_c2_c4_c5_angle_degrees": 15, "relative_energy_ev": 0.033}
{"c1_c2_c4_c5_angle_degrees": 30, "relative_energy_ev": 0.074}
{"c1_c2_c4_c5_angle_degrees": 45, "relative_energy_ev": 0.104}
{"c1_c2_c4_c5_angle_degrees": 60, "relative_energy_ev": 0.110}
{"c1_c2_c4_c5_angle_degrees": 75, "relative_energy_ev": 0.089}
{"c1_c2_c4_c5_angle_degrees": 90, "relative_energy_ev": 0.058}
{"c1_c2_c4_c5_angle_degrees": 105, "relative_energy_ev": 0.034}
{"c1_c2_c4_c5_angle_degrees": 120, "relative_energy_ev": 0.029}
{"c1_c2_c4_c5_angle_degrees": 135, "relative_energy_ev": 0.048}
{"c1_c2_c4_c5_angle_degrees": 150, "relative_energy_ev": 0.085}
{"c1_c2_c4_c5_angle_degrees": 165, "relative_energy_ev": 0.116}
{"c1_c2_c4_c5_angle_degrees": 180, "relative_energy_ev": 0.112}

### O=c1cc(CF)oc2ccccc12

{"c3_c4_c5_f6_angle_degrees": -165, "relative_energy_ev": 0.118}
{"c3_c4_c5_f6_angle_degrees": -150, "relative_energy_ev": 0.072}
{"c3_c4_c5_f6_angle_degrees": -135, "relative_energy_ev": 0.036}
{"c3_c4_c5_f6_angle_degrees": -120, "relative_energy_ev": 0.020}
{"c3_c4_c5_f6_angle_degrees": -105, "relative_energy_ev": 0.023}
{"c3_c4_c5_f6_angle_degrees": -90, "relative_energy_ev": 0.044}
{"c3_c4_c5_f6_angle_degrees": -75, "relative_energy_ev": 0.071}
{"c3_c4_c5_f6_angle_degrees": -60, "relative_energy_ev": 0.087}
{"c3_c4_c5_f6_angle_degrees": -45, "relative_energy_ev": 0.074}
{"c3_c4_c5_f6_angle_degrees": -30, "relative_energy_ev": 0.040}
{"c3_c4_c5_f6_angle_degrees": -15, "relative_energy_ev": 0.011}
{"c3_c4_c5_f6_angle_degrees": 0, "relative_energy_ev": 0.000}
{"c3_c4_c5_f6_angle_degrees": 15, "relative_energy_ev": 0.011}
{"c3_c4_c5_f6_angle_degrees": 30, "relative_energy_ev": 0.040}
{"c3_c4_c5_f6_angle_degrees": 45, "relative_energy_ev": 0.074}
{"c3_c4_c5_f6_angle_degrees": 60, "relative_energy_ev": 0.087}
{"c3_c4_c5_f6_angle_degrees": 75, "relative_energy_ev": 0.071}
{"c3_c4_c5_f6_angle_degrees": 90, "relative_energy_ev": 0.044}
{"c3_c4_c5_f6_angle_degrees": 105, "relative_energy_ev": 0.023}
{"c3_c4_c5_f6_angle_degrees": 120, "relative_energy_ev": 0.020}
{"c3_c4_c5_f6_angle_degrees": 135, "relative_energy_ev": 0.036}
{"c3_c4_c5_f6_angle_degrees": 150, "relative_energy_ev": 0.072}
{"c3_c4_c5_f6_angle_degrees": 165, "relative_energy_ev": 0.118}
{"c3_c4_c5_f6_angle_degrees": 180, "relative_energy_ev": 0.143}

### Cc1ccc(CC#N)cc1

{"c4_c5_c6_c7_angle_degrees": -165, "relative_energy_ev": 0.001}
{"c4_c5_c6_c7_angle_degrees": -150, "relative_energy_ev": 0.005}
{"c4_c5_c6_c7_angle_degrees": -135, "relative_energy_ev": 0.011}
{"c4_c5_c6_c7_angle_degrees": -120, "relative_energy_ev": 0.017}
{"c4_c5_c6_c7_angle_degrees": -105, "relative_energy_ev": 0.022}
{"c4_c5_c6_c7_angle_degrees": -90, "relative_energy_ev": 0.023}
{"c4_c5_c6_c7_angle_degrees": -75, "relative_energy_ev": 0.022}
{"c4_c5_c6_c7_angle_degrees": -60, "relative_energy_ev": 0.017}
{"c4_c5_c6_c7_angle_degrees": -45, "relative_energy_ev": 0.010}
{"c4_c5_c6_c7_angle_degrees": -30, "relative_energy_ev": 0.004}
{"c4_c5_c6_c7_angle_degrees": -15, "relative_energy_ev": 0.001}
{"c4_c5_c6_c7_angle_degrees": 0, "relative_energy_ev": 0.000}
{"c4_c5_c6_c7_angle_degrees": 15, "relative_energy_ev": 0.001}
{"c4_c5_c6_c7_angle_degrees": 30, "relative_energy_ev": 0.004}
{"c4_c5_c6_c7_angle_degrees": 45, "relative_energy_ev": 0.010}
{"c4_c5_c6_c7_angle_degrees": 60, "relative_energy_ev": 0.017}
{"c4_c5_c6_c7_angle_degrees": 75, "relative_energy_ev": 0.022}
{"c4_c5_c6_c7_angle_degrees": 90, "relative_energy_ev": 0.023}
{"c4_c5_c6_c7_angle_degrees": 105, "relative_energy_ev": 0.022}
{"c4_c5_c6_c7_angle_degrees": 120, "relative_energy_ev": 0.017}
{"c4_c5_c6_c7_angle_degrees": 135, "relative_energy_ev": 0.011}
{"c4_c5_c6_c7_angle_degrees": 150, "relative_energy_ev": 0.005}
{"c4_c5_c6_c7_angle_degrees": 165, "relative_energy_ev": 0.001}
{"c4_c5_c6_c7_angle_degrees": 180, "relative_energy_ev": 0.000}